**Geometry of CS[C@@H]1OCC[C@H](C(=O)c2nccc(NC=O)n2)S1, C11H13N3O3S2, computed (gas phase, Å, at the energy minimum)**

32
C11H13N3O3S2
C 1.317 -2.910 -0.363
C 0.227 0.967 -1.023
H -1.129 4.310 1.828
N -2.048 0.439 -0.385
H 2.699 -2.318 -3.235
O 2.313 -2.852 -1.339
C 1.892 -2.177 -2.520
H 2.529 -0.213 -1.916
H -2.604 5.341 3.175
H 0.993 -2.667 -2.912
N -1.007 2.399 0.480
S 1.834 -3.975 0.982
C 1.629 -0.701 -2.288
C 3.391 -3.179 1.425
H -4.157 2.138 1.626
C 0.494 -0.495 -1.307
O 0.968 1.847 -1.389
C -3.262 1.889 1.083
H 4.043 -3.135 0.559
O -4.088 3.989 2.898
H 1.369 -0.236 -3.242
C -1.032 1.287 -0.248
H -4.000 0.094 0.175
H 3.222 -2.183 1.825
C -3.160 0.766 0.283
S 0.878 -1.271 0.307
C -2.120 2.690 1.150
N -2.024 3.852 1.902
H 0.404 -3.359 -0.769
H -0.436 -0.947 -1.661
C -2.976 4.420 2.707
H 3.838 -3.809 2.190

Rotational constants (GHz): 0.667, 0.141, 0.130